Enthalpies of isomers (calculated, isolated molecules, 298.15 K)

C8H12N4S (±2 kJ/mol):

{"isomer": "CN(C)NC(=S)Nc1ccncc1", "enthalpy_above_the_lowest_of_these_kj_per_mol": 0.0}
{"isomer": "c1n[nH]c2c1N[C@H]1SCCCN[C@@H]21", "enthalpy_above_the_lowest_of_these_kj_per_mol": 34.3}
{"isomer": "C#Cn1nnnc1C(C)(C)CSC", "enthalpy_above_the_lowest_of_these_kj_per_mol": 233.2}

C13H22 (±1 kJ/mol):

{"isomer": "CC(C)/C=C/C=C/C=C/C(C)(C)C", "enthalpy_above_the_lowest_of_these_kj_per_mol": 0.0}
{"isomer": "CC(C)/C=C/C=C\\C=C\\C(C)(C)C", "enthalpy_above_the_lowest_of_these_kj_per_mol": 5.5}
{"isomer": "CC(C)/C=C/C=C/C=C\\C(C)(C)C", "enthalpy_above_the_lowest_of_these_kj_per_mol": 16.3}
{"isomer": "CC(C)/C=C/C=C\\C=C/C(C)(C)C", "enthalpy_above_the_lowest_of_these_kj_per_mol": 23.5}

C4H10N2O (±1.4 kJ/mol):

{"isomer": "CCC(=O)NCN", "enthalpy_above_the_lowest_of_these_kj_per_mol": 0.0}
{"isomer": "CNC(=O)CCN", "enthalpy_above_the_lowest_of_these_kj_per_mol": 11.4}
{"isomer": "CO/C(C)=N/CN", "enthalpy_above_the_lowest_of_these_kj_per_mol": 101.3}
{"isomer": "NCC/C=N/CO", "enthalpy_above_the_lowest_of_these_kj_per_mol": 122.0}
{"isomer": "C/N=C(\\CN)OC", "enthalpy_above_the_lowest_of_these_kj_per_mol": 127.6}